## Calculated bond lengths and angles (isolated molecules, atoms numbered as in the SMILES, hydrogens last)

### OCc1c(/C=C/n2ncnn2)cnc2nscc12

bond	length (Å)
O1-C2	1.425
C2-C3	1.501
C3:C4	1.378
C4-C5	1.463
C5=C6	1.337
C6-N7	1.406
N7:N8	1.328
N8:C9	1.322
C9:N10	1.352
N10:N11	1.306
C4:C12	1.442
C12:N13	1.302
N13:C14	1.363
C14:N15	1.336
N15:S16	1.621
S16:C17	1.684
C17:C18	1.389
C18:C3	1.426
N11:N7	1.329
C18:C14	1.434
O1-H19	0.960
C2-H20	1.091
C2-H21	1.088
C5-H22	1.083
C6-H23	1.079
C9-H24	1.074
C12-H25	1.085
C17-H26	1.078

angle	value (degrees)
O1-C2-C3	112.7
C2-C3-C4	124.0
C2-C3-C18	119.6
C4-C3-C18	116.4
C3-C4-C5	125.9
C3-C4-C12	118.7
C5-C4-C12	115.4
C4-C5-C6	125.8
C5-C6-N7	121.3
C6-N7-N8	125.1
C6-N7-N11	121.1
N8-N7-N11	113.8
N7-N8-C9	101.1
N8-C9-N10	113.0

### OCc1c(N[C@H]2CCC[C@H]3CCC[C@@H]32)ccc2c1CCSC2

bond	length (Å)
O1-C2	1.436
C2-C3	1.501
C3:C4	1.419
C4-N5	1.387
N5-C6	1.455
C6-C7	1.530
C7-C8	1.527
C8-C9	1.528
C9-C10	1.516
C10-C11	1.528
C11-C12	1.551
C12-C13	1.545
C13-C14	1.526
C4:C15	1.397
C15:C16	1.387
C16:C17	1.387
C17:C18	1.403
C18-C19	1.506
C19-C20	1.530
C20-S21	1.823
S21-C22	1.825
C18:C3	1.399
C14-C6	1.524
C22-C17	1.494
C14-C10	1.528
O1-H23	0.960
C2-H24	1.087
C2-H25	1.091
N5-H26	1.010
C6-H27	1.093
C7-H28	1.090
C7-H29	1.096
C8-H30	1.091
C8-H31	1.094
C9-H32	1.095
C9-H33	1.092
C10-H34	1.099
C11-H35	1.092
C11-H36	1.089
C12-H37	1.089
C12-H38	1.089
C13-H39	1.092
C13-H40	1.089
C14-H41	1.101
C15-H42	1.079
C16-H43	1.083
C19-H44	1.093
C19-H45	1.087
C20-H46	1.089
C20-H47	1.088
C22-H48	1.091
C22-H49	1.088

angle	value (degrees)
O1-C2-C3	113.1
C2-C3-C4	117.2
C2-C3-C18	123.0
C4-C3-C18	119.8
C3-C4-N5	118.2
C3-C4-C15	118.9
N5-C4-C15	122.8
C4-N5-C6	123.6
N5-C6-C7	108.3
N5-C6-C14	113.4
C7-C6-C14	108.8
C6-C7-C8	112.8
C7-C8-C9	111.9
C8-C9-C10	109.4

### OCc1c(NO)ncn1CN[C@H]1CC[C@H]2CCS[C@H]21

bond	length (Å)
O1-C2	1.428
C2-C3	1.482
C3:C4	1.372
C4-N5	1.407
N5-O6	1.447
C4:N7	1.363
N7:C8	1.319
C8:N9	1.353
N9-C10	1.466
C10-N11	1.434
N11-C12	1.451
C12-C13	1.521
C13-C14	1.533
C14-C15	1.552
C15-C16	1.524
C16-C17	1.520
C17-S18	1.817
S18-C19	1.830
N9:C3	1.383
C19-C12	1.530
C19-C15	1.544
O1-H20	0.963
C2-H21	1.091
C2-H22	1.089
N5-H23	1.014
O6-H24	0.960
C8-H25	1.077
C10-H26	1.090
C10-H27	1.088
N11-H28	1.014
C12-H29	1.103
C13-H30	1.091
C13-H31	1.089
C14-H32	1.089
C14-H33	1.090
C15-H34	1.090
C16-H35	1.091
C16-H36	1.091
C17-H37	1.090
C17-H38	1.087
C19-H39	1.089

angle	value (degrees)
O1-C2-C3	112.8
C2-C3-C4	130.5
C2-C3-N9	124.9
C4-C3-N9	104.4
C3-C4-N5	127.6
C3-C4-N7	111.8
N5-C4-N7	120.6
C4-N5-O6	108.5
C4-N7-C8	104.3
N7-C8-N9	112.6
C8-N9-C10	126.4
C8-N9-C3	106.9
C10-N9-C3	125.7
N9-C10-N11	114.6

### OCc1c(NO)ncn1CN[C@H]1CC[C@@H]2CCS[C@H]21

bond	length (Å)
O1-C2	1.422
C2-C3	1.485
C3:C4	1.373
C4-N5	1.407
N5-O6	1.446
C4:N7	1.364
N7:C8	1.318
C8:N9	1.354
N9-C10	1.461
C10-N11	1.435
N11-C12	1.458
C12-C13	1.557
C13-C14	1.559
C14-C15	1.522
C15-C16	1.513
C16-C17	1.537
C17-S18	1.847
S18-C19	1.809
N9:C3	1.384
C19-C12	1.523
C19-C15	1.518
O1-H20	0.963
C2-H21	1.089
C2-H22	1.092
N5-H23	1.014
O6-H24	0.960
C8-H25	1.077
C10-H26	1.088
C10-H27	1.090
N11-H28	1.013
C12-H29	1.095
C13-H30	1.089
C13-H31	1.089
C14-H32	1.092
C14-H33	1.088
C15-H34	1.094
C16-H35	1.092
C16-H36	1.090
C17-H37	1.088
C17-H38	1.087
C19-H39	1.093

angle	value (degrees)
O1-C2-C3	112.7
C2-C3-C4	130.1
C2-C3-N9	125.3
C4-C3-N9	104.2
C3-C4-N5	127.7
C3-C4-N7	111.9
N5-C4-N7	120.4
C4-N5-O6	108.8
C4-N7-C8	104.2
N7-C8-N9	112.6
C8-N9-C10	126.0
C8-N9-C3	107.0
C10-N9-C3	126.7
N9-C10-N11	115.4

### OCc1c(NO)ncn1CN[C@H]1CC[C@@H]2CCS[C@@H]21

bond	length (Å)
O1-C2	1.429
C2-C3	1.482
C3:C4	1.372
C4-N5	1.407
N5-O6	1.446
C4:N7	1.363
N7:C8	1.318
C8:N9	1.354
N9-C10	1.463
C10-N11	1.437
N11-C12	1.465
C12-C13	1.523
C13-C14	1.534
C14-C15	1.548
C15-C16	1.525
C16-C17	1.521
C17-S18	1.815
S18-C19	1.828
N9:C3	1.384
C19-C12	1.532
C19-C15	1.549
O1-H20	0.963
C2-H21	1.089
C2-H22	1.091
N5-H23	1.014
O6-H24	0.960
C8-H25	1.077
C10-H26	1.089
C10-H27	1.088
N11-H28	1.014
C12-H29	1.096
C13-H30	1.090
C13-H31	1.090
C14-H32	1.088
C14-H33	1.090
C15-H34	1.089
C16-H35	1.091
C16-H36	1.091
C17-H37	1.088
C17-H38	1.090
C19-H39	1.089

angle	value (degrees)
O1-C2-C3	112.8
C2-C3-C4	130.6
C2-C3-N9	124.8
C4-C3-N9	104.4
C3-C4-N5	127.5
C3-C4-N7	111.8
N5-C4-N7	120.6
C4-N5-O6	108.4
C4-N7-C8	104.3
N7-C8-N9	112.6
C8-N9-C10	126.6
C8-N9-C3	106.9
C10-N9-C3	125.4
N9-C10-N11	114.4

### OCc1c(O)c(/C=N/O)nc2nnncc12

bond	length (Å)
O1-C2	1.421
C2-C3	1.505
C3:C4	1.378
C4-O5	1.343
C4:C6	1.436
C6-C7	1.465
C7=N8	1.279
N8-O9	1.382
C6:N10	1.317
N10:C11	1.350
C11:N12	1.369
N12:N13	1.284
N13:N14	1.374
N14:C15	1.307
C15:C16	1.416
C16:C3	1.412
C16:C11	1.395
O1-H17	0.959
C2-H18	1.089
C2-H19	1.088
O5-H20	0.977
C7-H21	1.085
O9-H22	0.961
C15-H23	1.082

angle	value (degrees)
O1-C2-C3	111.9
C2-C3-C4	121.9
C2-C3-C16	121.3
C4-C3-C16	116.7
C3-C4-O5	119.4
C3-C4-C6	119.1
O5-C4-C6	121.5
C4-C6-C7	122.3
C4-C6-N10	123.8
C7-C6-N10	113.9
C6-C7-N8	120.7
C7-N8-O9	111.8
C6-N10-C11	117.2
N10-C11-N12	115.5